Bonds broken and formed (calculated, gas phase, 298.15 K, bond dissociation enthalpies in kcal/mol, from a machine-learned potential, ±0.5 kcal/mol)

O=C(CO)C(O)F + chloromethane, CCl → COCC(=O)C(O)F + hydrogen chloride, Cl; broken O-H in O=C(CO)C(O)F 108.2, C-Cl in chloromethane, CCl 83.6; formed O-C in COCC(=O)C(O)F 84.6, H-Cl in hydrogen chloride, Cl 103.0; ΔH 191.8 - 187.6 = 4.2 kcal/mol

O=C(CO)C(O)S + hydrogen chloride, Cl → O=C(CO)C(O)(S)Cl + hydrogen, [H][H]; broken C-H in O=C(CO)C(O)S 80.6, Cl-H in hydrogen chloride, Cl 103.0; formed C-Cl in O=C(CO)C(O)(S)Cl 63.5, H-H in hydrogen, [H][H] 104.1; ΔH 183.6 - 167.6 = 16.0 kcal/mol